# Calculated enthalpies of isomers (isolated molecules, 298.15 K)

## C9H8ClNO (±0.9 kJ/mol)

isomer,enthalpy above the lowest of these (kJ/mol)
CC(=O)/N=C/c1ccc(Cl)cc1,0.0
CC(=O)/N=C\c1ccc(Cl)cc1,14.8

## C5H2F3NO2 (±2 kJ/mol)

isomer,enthalpy above the lowest of these (kJ/mol)
O=Cc1nc(C(F)(F)F)co1,0.0
O=Cc1coc(C(F)(F)F)n1,8.7
N#CC(=C=O)COC(F)(F)F,46.4
N#CCC(=O)C(=O)C(F)(F)F,32.7
N#CCC(=C=O)OC(F)(F)F,89.1
O=Cc1cc(C(F)(F)F)no1,107.9

## C8H13NO2 (±2 kJ/mol)

isomer,enthalpy above the lowest of these (kJ/mol)
CC(=O)OC[C@H](C#N)C(C)C,0.0
CC(=O)CC(=O)/N=C/C(C)C,46.9
CO[C@](O)(C#N)CC1CCC1,170.5
CC(C)/C=C/[C@H](C=O)C(N)=O,42.8
C=CN1CCC(C(=O)O)CC1,26.7

## C7H11NO2 (±1.9 kJ/mol)

isomer,enthalpy above the lowest of these (kJ/mol)
COC[C@](O)(C#N)C1CC1,120.6
COc1nc(C(C)C)co1,0.0